## Enthalpies of isomers of C6H12S, computed (gas phase, 298.15 K, from a machine-learned potential, ±0.3 kcal/mol)

isomer: ΔH relative to the lowest isomer listed (kcal/mol)
- CC(C)(C)/C=C/S: 0.0
- CC(C)(C)CC=S: 0.8
- CC(C)C/C=C\S: 1.2
- CC(C)/C=C/CS: 1.8
- C=C(C)CCCS: 1.8
- CCC/C=C/CS: 3.3
- CS/C=C\C(C)C: 3.3
- C=CC[C@@H](C)CS: 3.5
- CC/C=C/CSC: 4.2
- CCC/C=C\SC: 4.6
- C=CCCCCS: 5.8
- SCCCC1CC1: 11.5